# Calculated conformers (gas phase, atoms numbered as in the SMILES, hydrogens last, ±0.1 kcal/mol)

## CSc1ccc(SC)o1

conformer  shape                                 relative energy (kcal/mol)
1          C1-S2-C3-C4 120°; C5-C6-S7-C8 118°    0.00
2          C1-S2-C3-C4 -121°; C5-C6-S7-C8 -123°  0.00

## COc1ccc([C@@H]2C=CCC2)cc1

conformer  shape                               relative energy (kcal/mol)
1          C1-O2-C3-C4 -179°; C5-C6-C7-C8 48°  0.00
2          C1-O2-C3-C4 1°; C5-C6-C7-C8 47°     0.12
3          C1-O2-C3-C4 0°; C5-C6-C7-C8 37°     0.33
4          C1-O2-C3-C4 -179°; C5-C6-C7-C8 55°  0.41

## CNc1sccc1C#Cc1nc2c(o1)CCCC2

conformer  shape             relative energy (kcal/mol)
1          C1-N2-C3-S4 22°   0.00
2          C1-N2-C3-S4 22°   1.06
3          C1-N2-C3-S4 152°  2.63
4          C1-N2-C3-S4 150°  2.64

## O=[N+]([O-])c1ccc(CSCCO)cc1

conformer  shape                                                                                           relative energy (kcal/mol)
1          O1-N2-C4-C5 180°; C6-C7-C8-S9 65°; C7-C8-S9-C10 60°; C8-S9-C10-C11 69°; S9-C10-C11-O12 57°      0.00
2          O1-N2-C4-C5 0°; C6-C7-C8-S9 74°; C7-C8-S9-C10 60°; C8-S9-C10-C11 79°; S9-C10-C11-O12 -70°       0.45
3          O1-N2-C4-C5 178°; C6-C7-C8-S9 -67°; C7-C8-S9-C10 -60°; C8-S9-C10-C11 91°; S9-C10-C11-O12 57°    0.87
4          O1-N2-C4-C5 0°; C6-C7-C8-S9 85°; C7-C8-S9-C10 -177°; C8-S9-C10-C11 -73°; S9-C10-C11-O12 -58°    1.32
5          O1-N2-C4-C5 180°; C6-C7-C8-S9 -68°; C7-C8-S9-C10 -61°; C8-S9-C10-C11 -159°; S9-C10-C11-O12 67°  1.46

## CSC[C@@](O)(C#N)C=O

conformer  shape                                                                                                     relative energy (kcal/mol)
1          C1-S2-C3-C4 -82°; S2-C3-C4-O5 71°; C3-C4-O5-H15 -137°; C3-C4-C8-O9 132°; hydrogen bond O5-H···O9 2.03 Å   0.00
2          C1-S2-C3-C4 93°; S2-C3-C4-O5 -178°; C3-C4-O5-H15 -125°; C3-C4-C8-O9 120°; hydrogen bond O5-H···O9 2.00 Å  0.08
3          C1-S2-C3-C4 -87°; S2-C3-C4-O5 -51°; C3-C4-O5-H15 47°; C3-C4-C8-O9 -27°                                    0.91
4          C1-S2-C3-C4 77°; S2-C3-C4-O5 -66°; C3-C4-O5-H15 -126°; C3-C4-C8-O9 120°; hydrogen bond O5-H···O9 2.01 Å   1.44
5          C1-S2-C3-C4 92°; S2-C3-C4-O5 61°; C3-C4-O5-H15 -114°; C3-C4-C8-O9 117°; hydrogen bond O5-H···O9 2.04 Å    1.62

## OB(O)OCCc1nnsn1

conformer  shape                                                                                    relative energy (kcal/mol)
1          H12-O1-B2-O3 0°; O1-B2-O3-H13 -180°; O1-B2-O4-C5 -1°; B2-O4-C5-C6 141°; O4-C5-C6-C7 59°  0.00
2          H12-O1-B2-O3 -1°; O1-B2-O3-H13 0°; O1-B2-O4-C5 -2°; B2-O4-C5-C6 -174°; O4-C5-C6-C7 60°   4.10
3          H12-O1-B2-O3 0°; O1-B2-O3-H13 0°; O1-B2-O4-C5 0°; B2-O4-C5-C6 173°; O4-C5-C6-C7 -63°     4.33
4          H12-O1-B2-O3 0°; O1-B2-O3-H13 0°; O1-B2-O4-C5 0°; B2-O4-C5-C6 177°; O4-C5-C6-C7 -179°    4.56
5          H12-O1-B2-O3 -2°; O1-B2-O3-H13 -1°; O1-B2-O4-C5 0°; B2-O4-C5-C6 86°; O4-C5-C6-C7 176°    4.57